## Computed reaction enthalpies from bond strengths (isolated molecules, 298.15 K, bond dissociation enthalpies in kJ/mol, machine-learned potential, ±2 kJ/mol)

O=C1OCC1c1ccc(Cl)cc1 + F → O=C1OCC1F + Clc1ccccc1: ΔH 76.7 kJ/mol
  broken: C-C in O=C1OCC1c1ccc(Cl)cc1 429.1, F-H in F 570.3
  formed: C-F in O=C1OCC1F 448.2, C-H in Clc1ccccc1 474.5